Tautomeric equilibria, calculated (gas phase, 298.15 K, from a machine-learned potential, ±0.4 kcal/mol):

tautomer A: tautomer B; ΔH (A to B) (kcal/mol); ΔG (A to B) (kcal/mol)
C=CCC(=O)CC(=O)O: C=CC=C(O)CC(=O)O; 3.0; 3.4
C=CCC(=O)CC(=O)O: C=CCC(=O)C=C(O)O; 3.9; 4.7
C=CCC(=O)CC(=O)O: C=CC=C(O)C=C(O)O; 21.0; 21.1
C=CCC(=O)CC(=O)O: CC=CC(O)=CC(=O)O; -8.6; -7.8
N#CC(=O)CC(=O)O: N#CC(O)=CC(=O)O; -4.8; -3.4
N#CC(=O)CC(=O)O: N#CC(=O)C=C(O)O; 2.1; 3.7